# Bond strengths, computed (gas phase, 298.15 K, some bonds left out, ±1.9 kJ/mol)

## N#CC1CCN(F)C1

bond: radicals formed | bond dissociation enthalpy (kJ/mol)
F-N: N#CC1CC[N]C1 + [F] | 288.3
C-H: N#C[C]1CCN(F)C1 + [H] | 376.2
C-H: N#CC1[CH]CN(F)C1 + [H] | 415.8
C-C: [C]#N + FN1C[CH]CC1 | 492.0

## N#CC1CCNC1

C-H: N#C[C]1CCNC1 + [H] | 373.4
C-H: N#CC1C[CH]NC1 + [H] | 380.7
C-H: N#CC1[CH]NCC1 + [H] | 381.7
N-H: N#CC1CC[N]C1 + [H] | 386.3
C-H: N#CC1[CH]CNC1 + [H] | 412.6
C-C: [C]#N + [CH]1CCNC1 | 494.7

## N#CN1CCC(Cl)C1

C-Cl: N#CN1C[CH]CC1 + [Cl] | 345.2
C-H: N#CN1[CH]C(Cl)CC1 + [H] | 377.3
C-H: N#CN1[CH]CC(Cl)C1 + [H] | 393.6
C-H: N#CN1CC[C](Cl)C1 + [H] | 409.9
C-H: N#CN1C[CH]C(Cl)C1 + [H] | 414.5
C-N: [C]#N + ClC1CC[N]C1 | 447.9